**Bond dissociation enthalpies (computed, isolated molecules, 298.15 K, ±0.5 kcal/mol)**

**Nc1ccsc1CCO**

bond,radicals formed,bond dissociation enthalpy (kcal/mol)
C-H,Nc1c[c]sc1CCO + [H] (hydrogen atom),117.5
C-H,Nc1[c]csc1CCO + [H] (hydrogen atom),115.4
C-C,Nc1[c]scc1 + [CH2]CO,111.3
O-H,Nc1ccsc1CC[O] + [H] (hydrogen atom),105.4
C-N,[NH2] (amino radical) + OCCc1[c]ccs1,105.3
C-O,[CH2]Cc1sccc1N + [OH] (hydroxyl radical),96.4
C-H,Nc1ccsc1C[CH]O + [H] (hydrogen atom),95.7
N-H,[NH]c1ccsc1CCO + [H] (hydrogen atom),85.6
C-H,Nc1ccsc1[CH]CO + [H] (hydrogen atom),84.3
C-C,[CH2]c1sccc1N + [CH2]O,72.3

**CN(CCN)C(=O)CC(F)(F)F**

bond,radicals formed,bond dissociation enthalpy (kcal/mol)
C-F,CN(CCN)C(=O)C[C](F)F + [F] (fluorine atom),126.3
C-H,CN(CCN)C(=O)[CH]C(F)(F)F + [H] (hydrogen atom),99.9
N-H,CN(CC[NH])C(=O)CC(F)(F)F + [H] (hydrogen atom),99.4
C-H,CN([CH]CN)C(=O)CC(F)(F)F + [H] (hydrogen atom),95.2
C-C,[CH2]C(=O)N(C)CCN + F[C](F)F,95.0
C-H,[CH2]N(CCN)C(=O)CC(F)(F)F + [H] (hydrogen atom),92.8
C-N,C[N]C(=O)CC(F)(F)F + [CH2]CN,91.0
C-N,C[N]CCN + O=[C]CC(F)(F)F,91.0
C-H,CN(C[CH]N)C(=O)CC(F)(F)F + [H] (hydrogen atom),90.2
C-N,[CH3] (methyl radical) + NCC[N]C(=O)CC(F)(F)F,87.8
C-N,[CH2]CN(C)C(=O)CC(F)(F)F + [NH2] (amino radical),87.4
C-C,CN([C]=O)CCN + [CH2]C(F)(F)F,85.2
C-C,[CH2]N(C)C(=O)CC(F)(F)F + [CH2]N,76.3

**Cc1ncc(C(=O)O)cn1**

bond,radicals formed,bond dissociation enthalpy (kcal/mol)
O-H,Cc1ncc(C([O])=O)cn1 + [H] (hydrogen atom),111.0
C-O,Cc1ncc([C]=O)cn1 + [OH] (hydroxyl radical),110.0
C-H,Cc1n[c]c(C(=O)O)cn1 + [H] (hydrogen atom),108.0
C-C,Cc1nc[c]cn1 + O=[C]O,107.4
C-C,[CH3] (methyl radical) + O=C(O)c1cn[c]nc1,103.6
C-H,[CH2]c1ncc(C(=O)O)cn1 + [H] (hydrogen atom),92.1

**COC(=S)CCC#N**

bond,radicals formed,bond dissociation enthalpy (kcal/mol)
C-C,[CH2]CC(=S)OC + [C]#N,121.0
C-H,[CH2]OC(=S)CCC#N + [H] (hydrogen atom),99.8
C-O,C[O] (methoxy radical) + N#CCC[C]=S,96.6
C-H,COC(=S)C[CH]C#N + [H] (hydrogen atom),94.2
C-H,COC(=S)[CH]CC#N + [H] (hydrogen atom),90.3
C-C,CO[C]=S + [CH2]CC#N,90.3
C-C,[CH2]C(=S)OC + [CH2]C#N,72.2
C-O,[CH3] (methyl radical) + N#CCCC([O])=S,63.5

**CP(C)C1C=N1**

bond,radicals formed,bond dissociation enthalpy (kcal/mol)
C-H,[CH2]P(C)C1C=N1 + [H] (hydrogen atom),98.1
C-H,CP(C)C1[C]=N1 + [H] (hydrogen atom),96.7
C-H,CP(C)[C]1C=N1 + [H] (hydrogen atom),95.8
C-P,C[P]C + [CH]1C=N1,76.4
C-P,[CH3] (methyl radical) + C[P]C1C=N1,72.6

**C=Cc1cnc(C(=O)O)nc1**

bond,radicals formed,bond dissociation enthalpy (kcal/mol)
C-C,[CH]=C (vinyl radical) + O=C(O)c1nc[c]cn1,118.5
C-H,[CH]=Cc1cnc(C(=O)O)nc1 + [H] (hydrogen atom),111.2
O-H,C=Cc1cnc(C([O])=O)nc1 + [H] (hydrogen atom),110.1
C-O,C=Cc1cnc([C]=O)nc1 + [OH] (hydroxyl radical),109.7
C-H,C=Cc1[c]nc(C(=O)O)nc1 + [H] (hydrogen atom),106.0
C-H,C=[C]c1cnc(C(=O)O)nc1 + [H] (hydrogen atom),102.6
C-C,C=Cc1cn[c]nc1 + O=[C]O,99.4

**C=C(c1cccs1)C1CO1**

bond,radicals formed,bond dissociation enthalpy (kcal/mol)
C-C,C=[C]C1CO1 + [c]1cccs1,119.8
C-H,C=C(c1cc[c]s1)C1CO1 + [H] (hydrogen atom),117.7
C-H,C=C(c1[c]ccs1)C1CO1 + [H] (hydrogen atom),115.6
C-H,C=C(c1c[c]cs1)C1CO1 + [H] (hydrogen atom),115.5
C-H,[CH]=C(c1cccs1)C1CO1 + [H] (hydrogen atom),112.9
C-H,C=C(c1cccs1)C1[CH]O1 + [H] (hydrogen atom),104.3
C-C,C=[C]c1cccs1 + [CH]1CO1,98.0
C-H,C=C([C]1CO1)c1cccs1 + [H] (hydrogen atom),94.5

**COC(=O)CC(=O)OC(=O)C[SiH3]**

bond,radicals formed,bond dissociation enthalpy (kcal/mol)
C-O,C[O] (methoxy radical) + O=[C]CC(=O)OC(=O)C[SiH3],101.1
C-H,[CH2]OC(=O)CC(=O)OC(=O)C[SiH3] + [H] (hydrogen atom),101.0
C-H,COC(=O)CC(=O)OC(=O)[CH][SiH3] + [H] (hydrogen atom),95.9
C-H,COC(=O)[CH]C(=O)OC(=O)C[SiH3] + [H] (hydrogen atom),93.2
Si-H,COC(=O)CC(=O)OC(=O)C[SiH2] + [H] (hydrogen atom),93.1
C-O,COC(=O)CC([O])=O + O=[C]C[SiH3],91.9
C-C,COC(=O)CC(=O)O[C]=O + [CH2][SiH3],90.8
C-O,COC(=O)C[C]=O + [O]C(=O)C[SiH3],90.8
C-O,[CH3] (methyl radical) + [O]C(=O)CC(=O)OC(=O)C[SiH3],89.9
C-C,CO[C]=O + [CH2]C(=O)OC(=O)C[SiH3],88.9
C-C,[CH2]C(=O)OC + O=[C]OC(=O)C[SiH3],85.8
C-Si,[CH2]C(=O)OC(=O)CC(=O)OC + [SiH3],84.1